**Computed geometry (isolated molecules, Å, at the energy minimum)**

22
C9H11NSi
H 0.105 0.882 3.914
H 1.609 -2.342 2.867
C -1.656 -0.353 -1.211
C -0.840 -1.187 0.973
H 0.698 2.181 -3.974
C -0.248 0.882 -2.735
H 2.461 0.423 4.157
Si 1.107 -0.166 4.175
C -1.481 0.315 -2.415
H -1.829 -1.601 1.136
C 0.802 0.759 -1.820
C 0.955 -1.473 2.862
C 0.062 -1.363 1.912
H -2.622 -0.784 -0.981
H 0.886 -0.748 5.514
H -2.304 0.394 -3.114
C 0.619 0.092 -0.621
H -0.880 1.871 -4.390
N -0.044 1.500 -3.971
C -0.615 -0.477 -0.293
H 1.768 1.186 -2.057
H 1.445 0.008 0.073

Structure: Nc1ccc(C=C=C[SiH3])cc1

28
C11H11NO5
C 1.038 -2.010 -0.905
H 2.357 -4.471 -3.546
H 2.719 -0.771 -1.410
C -0.210 2.856 2.486
C 1.986 -3.780 -2.804
C 2.185 -1.688 -1.616
O 0.540 -1.180 0.089
H -0.518 -3.420 -0.529
H -3.030 2.566 -0.366
H 3.543 -2.340 -3.136
O 0.074 0.468 1.954
C -1.269 3.208 1.471
H -0.395 3.434 3.390
C 2.651 -2.581 -2.577
O -1.197 4.128 0.702
H -3.756 3.686 0.799
O -0.385 1.025 4.026
C 0.365 -3.204 -1.112
C 0.848 -4.091 -2.066
C -3.387 2.674 0.655
H 0.330 -5.024 -2.235
C 0.510 0.131 -0.179
H -4.160 1.947 0.872
C -0.200 1.408 2.910
H 0.750 3.144 2.067
N 0.264 1.037 0.681
H 0.678 0.453 -1.198
O -2.329 2.396 1.577

Structure: COC(=O)CC(=O)O/N=C\Oc1ccccc1

31
C12H13N4OP
C -1.295 -0.929 2.738
H -0.875 -3.250 0.859
C -2.180 1.050 2.098
H 0.502 -2.734 1.853
H -2.703 1.959 2.362
H 3.847 0.484 -2.183
P -2.064 2.107 -0.508
O 0.442 -2.912 -1.221
C 3.306 0.129 -1.318
H -0.313 2.867 -1.997
N -1.134 -0.304 0.453
C -0.328 2.259 -1.093
C 2.344 -0.849 -1.405
H -3.733 0.714 -1.594
C -0.890 -1.178 1.423
N -1.947 0.174 3.082
C -0.168 -2.442 1.043
N 2.005 -0.677 0.969
H -2.743 1.587 -2.765
C 1.712 -1.209 -0.215
H -1.079 -1.642 3.524
N 2.942 0.265 1.057
C 3.563 0.658 -0.053
H 0.100 1.279 -1.304
C -2.716 1.020 -1.835
H 2.062 -1.332 -2.329
C -1.774 0.829 0.786
H -2.091 0.136 -1.963
H 4.302 1.433 0.093
H 0.272 2.760 -0.334
C 0.633 -2.253 -0.224

Structure: CP(C)c1cncc(CC(=O)c2cccnn2)n1